Calculated effects of one substituent (isolated molecules, 298.15 K, machine-learned potential, ±3 kJ/mol)

**Bond dissociation enthalpy**

substituent	molecule	product	bond dissociation enthalpy (kJ/mol)
4-cyanophenyl	CC(C)CC(=S)OCc1ccc(C#N)cc1	CC(C)CC([O])=S + [CH2]c1ccc(C#N)cc1	212
methylsulfinyl	CC(C)CC(=S)OCS(C)=O	CC(C)CC([O])=S + [CH2]S(C)=O	253
H	COC(=S)CC(C)C	[CH3] + CC(C)CC([O])=S	263
propargyl	C#CCCOC(=S)CC(C)C	C#CC[CH2] + CC(C)CC([O])=S	272
trifluoromethoxy	CC(C)CC(=S)OCOC(F)(F)F	CC(C)CC([O])=S + [CH2]OC(F)(F)F	273
ethyl	CCCOC(=S)CC(C)C	[CH2]CC + CC(C)CC([O])=S	274

substituent	molecule	product	bond dissociation enthalpy (kJ/mol)
4-nitrophenyl	C=CCC(O)(OC)c1ccc([N+](=O)[O-])cc1	C=CC[C](OC)c1ccc([N+](=O)[O-])cc1 + [OH]	372
2-thienyl	C=CCC(O)(OC)c1cccs1	C=CC[C](OC)c1cccs1 + [OH]	375
2-furyl	C=CCC(O)(OC)c1ccco1	C=CC[C](OC)c1ccco1 + [OH]	377
H	C=CCC(O)OC	C=CC[CH]OC + [OH]	420
dimethylamino	C=CCC(O)(OC)N(C)C	C=CC[C](OC)N(C)C + [OH]	421
methyl	C=CCC(C)(O)OC	C=CC[C](C)OC + [OH]	425
methoxy	C=CCC(O)(OC)OC	C=CC[C](OC)OC + [OH]	434

**Hydration of the carbonyl group with O**

substituent	molecule	product	reaction enthalpy (kJ/mol)
methoxycarbonyl	COC(=O)C(=O)Cc1ccc(Cl)cc1	COC(=O)C(O)(O)Cc1ccc(Cl)cc1	-44
aminomethyl	NCC(=O)Cc1ccc(Cl)cc1	NCC(O)(O)Cc1ccc(Cl)cc1	-42
H	O=CCc1ccc(Cl)cc1	OC(O)Cc1ccc(Cl)cc1	-38
carboxy	O=C(O)C(=O)Cc1ccc(Cl)cc1	O=C(O)C(O)(O)Cc1ccc(Cl)cc1	-33
tert-butyl	CC(C)(C)C(=O)Cc1ccc(Cl)cc1	CC(C)(C)C(O)(O)Cc1ccc(Cl)cc1	-27
vinyl	C=CC(=O)Cc1ccc(Cl)cc1	C=CC(O)(O)Cc1ccc(Cl)cc1	-23
dimethylphosphino	CP(C)C(=O)Cc1ccc(Cl)cc1	CP(C)C(O)(O)Cc1ccc(Cl)cc1	-20